## Weakest bonds (calculated, isolated molecules, 298.15 K, ±0.02 eV)

| molecule | weakest bond | bond dissociation enthalpy (eV) |
| --- | --- | --- |
| COOC1CCCC1C#N | O-O | 1.715 |
| O=C(O)CO[N+](=O)[O-] | N-O | 1.783 |
| CCCNC(=O)CC(=O)OO | O-O | 2.037 |
| CC(C)(C)C1CCN([N+](=O)[O-])C(=O)C1 | N-N | 1.950 |
| CS(=O)(=O)CC(=O)OO[N+](=O)[O-] | N-O | 1.289 |
| CC(C)(C)COO | O-O | 1.851 |